# Calculated proton affinities (gas phase, 298.15 K, from a machine-learned potential, ±0.6 kcal/mol)

## O=C1C=CCC(c2ccccc2)C1

ion formed: atom, proton affinity (kcal/mol)
[OH+]=C1C=CCC(c2ccccc2)C1: O, 207.7

## O=[N+]([O-])c1cccc(OCO)c1

O=[N+]([O-])c1cccc([OH+]CO)c1: O, 178.1
O=[N+]([O-])c1cccc(OC[OH2+])c1: O, 177.8